Conformers of O/N=C(\O)CF, computed (isolated molecules, atoms numbered as in the SMILES, hydrogens last, ±0.1 kcal/mol):

| conformer | shape | ΔE (kcal/mol) |
| --- | --- | --- |
| 1 | H7-O1-N2-C3 180°; N2-C3-O4-H8 -3°; N2-C3-C5-F6 117°; hydrogen bond O4-H···O1 1.99 Å | 0.00 |
| 2 | H7-O1-N2-C3 180°; N2-C3-O4-H8 0°; N2-C3-C5-F6 1°; hydrogen bond O4-H···O1 1.97 Å | 1.74 |
| 3 | H7-O1-N2-C3 -180°; N2-C3-O4-H8 180°; N2-C3-C5-F6 -180° | 5.31 |
| 4 | H7-O1-N2-C3 -2°; N2-C3-O4-H8 162°; N2-C3-C5-F6 -140° | 5.34 |